Electron affinities of radicals, calculated (isolated molecules, 298.15 K, from a machine-learned potential, ±0.02 eV)

radical: anion | electron affinity (eV)
CC(C)[N]C(=O)NB(O)O: CC(C)[N-]C(=O)NB(O)O | 3.176
CC(C)NC(=O)[N]B(O)O: CC(C)NC(=O)[N-]B(O)O | 3.287
CC(C)NC(=O)NB([O])O: CC(C)NC(=O)NB([O-])O | 4.028
[O]C(=O)C1CCCC1Cl: O=C([O-])C1CCCC1Cl | 3.771
O=C([N]CC1CC1)OCCl: O=C([N-]CC1CC1)OCCl | 3.118
CC(C)C[CH]C(=O)OO: CC(C)C[CH-]C(=O)OO | 2.146
CC(C)CCC(=O)O[O]: CC(C)CCC(=O)O[O-] | 2.448
CSC1=N[N]C(C(C)C)=C1: CSc1cc(C(C)C)[n-]n1 | 2.633
[CH2]S(=O)(=O)c1ccnc(CC)c1: [CH2-]S(=O)(=O)c1ccnc(CC)c1 | 2.645
CCc1ccc(C[NH])nn1: CCc1ccc(C[NH-])nn1 | 1.278